Calculated tautomeric equilibria (gas phase, 298.15 K, from a machine-learned potential, ±0.6 kcal/mol)

| tautomer A | tautomer B | ΔH (A to B) (kcal/mol) | ΔG (A to B) (kcal/mol) |
| --- | --- | --- | --- |
| CCc1ccc2nc(C)[nH]c2c1 | C=C1Nc2ccc(CC)cc2N1 | 20.7 | 20.7 |
| CCc1ccc2nc(C)[nH]c2c1 | CCc1ccc2[nH]c(C)nc2c1 | 0.1 | 0.1 |
| CCC(NC(=O)c1ccccc1)[N+](=O)[O-] | CCC(N=C(O)c1ccccc1)=[N+]([O-])O | 15.4 | 16.2 |
| CCC(NC(=O)c1ccccc1)[N+](=O)[O-] | CCC(NC(=O)c1ccccc1)=[N+]([O-])O | 10.8 | 11.0 |
| CCC(NC(=O)c1ccccc1)[N+](=O)[O-] | CCC(N=C(O)c1ccccc1)[N+](=O)[O-] | 11.7 | 12.7 |
| O=CC(Cc1ccncc1)B(O)O | OC=C(Cc1ccncc1)B(O)O | 2.1 | 2.1 |